Vibrations of CS[C@@](C)(c1ccc(C(F)(F)F)cn1)N1CCCN(C)C1, C14H20F3N3S, computed (gas phase, harmonic)

Vibrational wavenumbers, cm⁻¹: 2, 35, 44, 65, 79, 103, 124, 137, 162, 170, 178, 211, 218, 234, 250, 256, 265, 273, 301, 325, 367, 380, 404, 410, 415, 438, 444, 469, 499, 516, 522, 570, 586, 622, 645, 670, 711, 744, 769, 789, 808, 824, 852, 882, 904, 911, 962, 965, 967, 982, 991, 1009, 1031, 1033, 1066, 1084, 1091, 1099, 1108, 1111, 1140, 1154, 1162, 1170, 1179, 1202, 1212, 1238, 1252, 1275, 1293, 1311, 1322, 1345, 1348, 1361, 1363, 1380, 1395, 1396, 1405, 1418, 1422, 1452, 1468, 1480, 1487, 1491, 1492, 1496, 1500, 1506, 1516, 1524, 1525, 1612, 1653, 2944, 2964, 2980, 3023, 3042, 3047, 3056, 3072, 3086, 3093, 3096, 3115, 3122, 3134, 3138, 3148, 3155, 3195, 3197, 3219
Zero-point energy: 878 kJ/mol
Entropy at 298.15 K (vibrations below 60 cm^-1 counted as 60): 613.0 J/(mol K)
Rotational constants (GHz): 0.543, 0.148, 0.138